A relaxed molecule: calculated positions (nm); atoms in the order of the SMILES, hydrogens last

# C=C(/C=C/C=O)[Si](C)(C)C

Double bonds: C1=C2, C3=C4, C5=O6

C3=C4 E: C2 and C5 on opposite sides

atom x y z
C1 0.1646 -0.1295 -0.1234
C2 0.0927 -0.0625 -0.0311
C3 0.1473 -0.0569 0.1043
C4 0.0920 0.0037 0.2109
C5 0.1598 0.0008 0.3405
O6 0.1169 0.0531 0.4411
Si7 -0.0705 0.0190 -0.0792
C8 -0.1005 -0.0132 -0.2607
C9 -0.0597 0.2034 -0.0511
C10 -0.2105 -0.0549 0.0198
H11 0.2589 -0.1769 -0.0978
H12 0.1321 -0.1388 -0.2261
H13 0.2427 -0.1073 0.1196
H14 -0.0023 0.0565 0.2066
H15 0.2560 -0.0538 0.3418
H16 -0.1948 0.0328 -0.2907
H17 -0.1074 -0.1198 -0.2824
H18 -0.0217 0.0294 -0.3229
H19 -0.0464 0.2290 0.0540
H20 0.0239 0.2461 -0.1065
H21 -0.1511 0.2520 -0.0857
H22 -0.3059 -0.0136 -0.0136
H23 -0.2144 -0.1631 0.0059
H24 -0.2014 -0.0354 0.1266